# Calculated acidities (isolated molecules, 298.15 K, machine-learned potential, ±0.5 kcal/mol)

## NCc1cc2cccc(C=O)c2[nH]1

ion formed	atom	deprotonation enthalpy (kcal/mol)
NCc1cc2cccc(C=O)c2[n-]1	N	342.7

## COC(=O)CC(=O)CS(C)(=O)=O

ion formed	atom	deprotonation enthalpy (kcal/mol)
COC(=O)[CH-]C(=O)CS(C)(=O)=O	C	329.6
COC(=O)CC(=O)[CH-]S(C)(=O)=O	C	335.5
[CH2-]S(=O)(=O)CC(=O)CC(=O)OC	C	356.6

## CSCC(=O)NCCO

ion formed	atom	deprotonation enthalpy (kcal/mol)
CSCC(=O)[N-]CCO	N	347.7
CS[CH-]C(=O)NCCO	C	354.0
CSCC(=O)NCC[O-]	O	360.2

## NC(=O)N1CCN(C(=O)O)CC1

ion formed	atom	deprotonation enthalpy (kcal/mol)
NC(=O)N1CCN(C(=O)[O-])CC1	O	338.4
[NH-]C(=O)N1CCN(C(=O)O)CC1	N	352.3

## SCCCCCC1CC1

ion formed	atom	deprotonation enthalpy (kcal/mol)
[S-]CCCCCC1CC1	S	352.3

## CC(C)(S)CC(F)(F)F

ion formed	atom	deprotonation enthalpy (kcal/mol)
CC(C)([S-])CC(F)(F)F	S	343.6